## Conformers (calculated, gas phase, atoms numbered as in the SMILES, hydrogens last, machine-learned potential, ±0.1 kcal/mol)

### CN(C)CO[SiH2]c1ccco1

conformer	shape	ΔE (kcal/mol)
1	C1-N2-C4-O5 63°; N2-C4-O5-Si6 128°; C4-O5-Si6-C7 -56°; O5-Si6-C7-C8 106°	0.00
2	C1-N2-C4-O5 64°; N2-C4-O5-Si6 165°; C4-O5-Si6-C7 57°; O5-Si6-C7-C8 -119°	0.73
3	C1-N2-C4-O5 -61°; N2-C4-O5-Si6 -113°; C4-O5-Si6-C7 124°; O5-Si6-C7-C8 112°	0.85
4	C1-N2-C4-O5 64°; N2-C4-O5-Si6 174°; C4-O5-Si6-C7 61°; O5-Si6-C7-C8 107°	0.92
5	C1-N2-C4-O5 64°; N2-C4-O5-Si6 175°; C4-O5-Si6-C7 177°; O5-Si6-C7-C8 112°	1.73

### Cc1ccc([C@@H](C)CO)cc1

conformer	shape	ΔE (kcal/mol)
1	C4-C5-C6-C7 127°; C5-C6-C8-O9 59°; C6-C8-O9-H23 -56°	0.00
2	C4-C5-C6-C7 -57°; C5-C6-C8-O9 174°; C6-C8-O9-H23 180°	1.33
3	C4-C5-C6-C7 137°; C5-C6-C8-O9 64°; C6-C8-O9-H23 -171°	2.16

### N#Cc1cc(C(=O)Oc2ccccc2)c2nnccc2c1

conformer	shape	ΔE (kcal/mol)
1	C4-C5-C6-O7 64°; C5-C6-O8-C9 -173°; C6-O8-C9-C10 81°	0.00
2	C4-C5-C6-O7 56°; C5-C6-O8-C9 -172°; C6-O8-C9-C10 99°	0.05
3	C4-C5-C6-O7 54°; C5-C6-O8-C9 -174°; C6-O8-C9-C10 -70°	0.10